A distorted molecule, computed positions (Å), displacements from the relaxed shape (Å), forces (eV/Å, ±0.009) and work on the way back, half of force times distance (eV). Atoms in the order of the SMILES, hydrogens last

**CC(=O)N/C=C/C=C/C=C/c1ccc(Cl)cc1**

C1: at (0.661, -0.600, -7.266); moved by (0.000, 0.000, 0.000); force (0.008, 0.024, 0.003); work (0.000)
C2: at (1.015, 0.017, -5.937); moved by (0.000, 0.000, 0.000); force (-0.068, -0.059, -0.018); work (0.000)
O3: at (1.840, 0.899, -5.826); moved by (0.000, 0.000, 0.000); force (0.068, 0.072, -0.005); work (0.000)
N4: at (0.338, -0.492, -4.855); moved by (0.000, 0.000, 0.000); force (0.013, 0.002, 0.005); work (0.000)
C5: at (0.550, -0.035, -3.562); moved by (0.000, 0.000, 0.000); force (-0.205, -0.240, -0.148); work (0.000)
C6: at (-0.078, -0.527, -2.481); moved by (0.000, 0.000, 0.000); force (-2.321, -2.598, -0.282); work (0.000)
C7: at (0.166, -0.022, -1.154); moved by (0.000, 0.000, 0.000); force (-0.199, -0.220, -0.048); work (0.000)
C8: at (-0.435, -0.490, -0.039); moved by (0.000, 0.000, 0.000); force (-0.014, 0.005, 0.116); work (0.000)
C9: at (-0.174, 0.036, 1.277); moved by (0.000, 0.000, 0.000); force (0.013, 0.002, -0.085); work (0.000)
C10: at (-0.770, -0.422, 2.395); moved by (0.000, 0.000, 0.000); force (-0.012, -0.005, 0.062); work (0.000)
C11: at (-0.553, 0.064, 3.756); moved by (0.000, 0.000, 0.000); force (-0.013, -0.012, -0.020); work (0.000)
C12: at (0.429, 1.009, 4.083); moved by (0.000, 0.000, 0.000); force (-0.003, -0.003, -0.005); work (0.000)
C13: at (0.597, 1.447, 5.386); moved by (0.000, 0.000, 0.000); force (-0.006, -0.006, 0.008); work (0.000)
C14: at (-0.221, 0.938, 6.389); moved by (0.000, 0.000, 0.000); force (0.008, 0.014, 0.012); work (0.000)
Cl15: at (-0.011, 1.485, 8.018); moved by (0.000, 0.000, 0.000); force (0.002, -0.001, 0.000); work (0.000)
C16: at (-1.198, -0.003, 6.102); moved by (0.000, 0.000, 0.000); force (-0.009, -0.009, -0.011); work (0.000)
C17: at (-1.354, -0.432, 4.790); moved by (0.000, 0.000, 0.000); force (0.011, 0.000, -0.015); work (0.000)
H18: at (1.556, -1.055, -7.684); moved by (0.000, 0.000, 0.000); force (-0.006, 0.001, 0.000); work (0.000)
H19: at (-0.125, -1.349, -7.197); moved by (0.000, 0.000, 0.000); force (-0.002, -0.002, 0.010); work (0.000)
H20: at (0.345, 0.194, -7.940); moved by (0.000, 0.000, 0.000); force (0.006, -0.017, 0.012); work (0.000)
H21: at (-0.331, -1.227, -5.005); moved by (0.000, 0.000, 0.000); force (0.015, 0.023, 0.056); work (0.000)
H22: at (1.276, 0.763, -3.506); moved by (0.000, 0.000, 0.000); force (0.023, 0.027, 0.037); work (0.000)
H23: at (-0.940, -1.494, -2.609); moved by (-0.143, -0.161, -0.021); force (2.687, 3.016, 0.393); work (0.439)
H24: at (0.882, 0.789, -1.065); moved by (0.000, 0.000, 0.000); force (0.010, -0.007, -0.069); work (0.000)
H25: at (-1.152, -1.301, -0.117); moved by (0.000, 0.000, 0.000); force (-0.005, -0.001, 0.011); work (0.000)
H26: at (0.542, 0.849, 1.334); moved by (0.000, 0.000, 0.000); force (0.001, -0.012, -0.027); work (0.000)
H27: at (-1.493, -1.225, 2.296); moved by (0.000, 0.000, 0.000); force (-0.009, -0.001, 0.011); work (0.000)
H28: at (1.077, 1.405, 3.314); moved by (0.000, 0.000, 0.000); force (0.002, 0.001, -0.006); work (0.000)
H29: at (1.358, 2.173, 5.631); moved by (0.000, 0.000, 0.000); force (0.004, 0.007, 0.002); work (0.000)
H30: at (-1.824, -0.390, 6.891); moved by (0.000, 0.000, 0.000); force (0.003, 0.002, 0.001); work (0.000)
H31: at (-2.115, -1.166, 4.562); moved by (0.000, 0.000, 0.000); force (-0.002, -0.002, 0.000); work (0.000)

Sum of the work: 0.439 eV. Energy above the relaxed shape: 0.534 eV